Calculated conformers (isolated molecules, atoms numbered as in the SMILES, hydrogens last, machine-learned potential, ±0.1 kcal/mol):

N[C@@H]1CC[C@@H](C=O)NCC[C@H]1Cl:

conformer: shape | relative energy (kcal/mol)
1: H13-N1-C2-C3 178°; C4-C5-C6-O7 142° | 0.00
2: H13-N1-C2-C3 179°; C4-C5-C6-O7 135°; hydrogen bond N8-H···O7 2.17 Å | 0.22
3: H13-N1-C2-C3 178°; C4-C5-C6-O7 139° | 0.73
4: H13-N1-C2-C3 -172°; C4-C5-C6-O7 125°; hydrogen bond N8-H···O7 2.20 Å | 1.28
5: H13-N1-C2-C3 176°; C4-C5-C6-O7 -27° | 2.03

N[C@@H]1CC[C@H](C=O)NCC[C@@H]1Cl:

1: H13-N1-C2-C3 68°; C4-C5-C6-O7 -131° | 0.00
2: H13-N1-C2-C3 -57°; C4-C5-C6-O7 18°; hydrogen bond N8-H···N1 2.05 Å | 0.03
3: H13-N1-C2-C3 -175°; C4-C5-C6-O7 -133° | 0.48
4: H13-N1-C2-C3 -174°; C4-C5-C6-O7 -133°; hydrogen bond N8-H···O7 2.14 Å | 0.52
5: H13-N1-C2-C3 78°; C4-C5-C6-O7 -131° | 1.40

N[C@@H]1CC[C@H](C=O)NCC[C@H]1Cl:

1: H13-N1-C2-C3 -166°; C4-C5-C6-O7 -128°; hydrogen bond N1-H···N8 2.10 Å; hydrogen bond N8-H···O7 2.12 Å | 0.00
2: H13-N1-C2-C3 54°; C4-C5-C6-O7 -128°; hydrogen bond N1-H···N8 2.10 Å; hydrogen bond N8-H···O7 2.13 Å | 0.98
3: H13-N1-C2-C3 60°; C4-C5-C6-O7 -136° | 1.36
4: H13-N1-C2-C3 69°; C4-C5-C6-O7 -131°; hydrogen bond N8-H···O7 2.12 Å | 2.37
5: H13-N1-C2-C3 67°; C4-C5-C6-O7 -131° | 3.68

CC(=O)N[C@@H]1CC[C@@]2(S)OCCCO[C@H]12:

1: C1-C2-N4-C5 -169°; C2-N4-C5-C6 -152°; C7-C8-S9-H25 48° | 0.00
2: C1-C2-N4-C5 -175°; C2-N4-C5-C6 -72°; C7-C8-S9-H25 -147° | 0.82
3: C1-C2-N4-C5 -166°; C2-N4-C5-C6 -152°; C7-C8-S9-H25 49° | 1.04
4: C1-C2-N4-C5 -175°; C2-N4-C5-C6 -70°; C7-C8-S9-H25 47° | 1.96
5: C1-C2-N4-C5 20°; C2-N4-C5-C6 -164°; C7-C8-S9-H25 -144° | 2.15

CC(=O)N[C@@H]1CC[C@]2(S)OCCCO[C@H]12:

1: C1-C2-N4-C5 180°; C2-N4-C5-C6 -83°; C7-C8-S9-H25 -56° | 0.00
2: C1-C2-N4-C5 -171°; C2-N4-C5-C6 -166°; C7-C8-S9-H25 -58° | 0.46
3: C1-C2-N4-C5 -172°; C2-N4-C5-C6 -169°; C7-C8-S9-H25 160° | 0.60
4: C1-C2-N4-C5 -174°; C2-N4-C5-C6 -160°; C7-C8-S9-H25 161° | 0.60
5: C1-C2-N4-C5 -7°; C2-N4-C5-C6 -91°; C7-C8-S9-H25 -57° | 2.62